Effects of one substituent, calculated (gas phase, 298.15 K, from a machine-learned potential, ±0.6 kcal/mol)

**Bond dissociation enthalpy**

| substituent | molecule | product | bond dissociation enthalpy (kcal/mol) |
| --- | --- | --- | --- |
| dimethylamino | CN(C)CNC(=O)c1cccc(C(=O)O)c1 | CN(C)CN[C]=O + O=C(O)c1c[c]ccc1 | 100.4 |
| carboxy | O=C(O)CNC(=O)c1cccc(C(=O)O)c1 | O=[C]NCC(=O)O + O=C(O)c1c[c]ccc1 | 101.2 |
| methoxy | COCNC(=O)c1cccc(C(=O)O)c1 | COCN[C]=O + O=C(O)c1c[c]ccc1 | 101.2 |
| cyclopropyl | O=C(O)c1cccc(C(=O)NCC2CC2)c1 | O=C(O)c1c[c]ccc1 + O=[C]NCC1CC1 | 101.4 |
| vinyl | C=CCNC(=O)c1cccc(C(=O)O)c1 | C=CCN[C]=O + O=C(O)c1c[c]ccc1 | 101.5 |
| ethyl | CCCNC(=O)c1cccc(C(=O)O)c1 | CCCN[C]=O + O=C(O)c1c[c]ccc1 | 101.5 |
| methyl | CCNC(=O)c1cccc(C(=O)O)c1 | CCN[C]=O + O=C(O)c1c[c]ccc1 | 101.6 |
| tert-butyl | CC(C)(C)CNC(=O)c1cccc(C(=O)O)c1 | CC(C)(C)CN[C]=O + O=C(O)c1c[c]ccc1 | 101.6 |
| H | CNC(=O)c1cccc(C(=O)O)c1 | CN[C]=O + O=C(O)c1c[c]ccc1 | 101.6 |
| amino | NCNC(=O)c1cccc(C(=O)O)c1 | NCN[C]=O + O=C(O)c1c[c]ccc1 | 101.6 |
| aminomethyl | NCCNC(=O)c1cccc(C(=O)O)c1 | NCCN[C]=O + O=C(O)c1c[c]ccc1 | 101.6 |
| isopropyl | CC(C)CNC(=O)c1cccc(C(=O)O)c1 | CC(C)CN[C]=O + O=C(O)c1c[c]ccc1 | 101.7 |
| methylthio | CSCNC(=O)c1cccc(C(=O)O)c1 | CSCN[C]=O + O=C(O)c1c[c]ccc1 | 101.7 |
| fluoro | O=C(O)c1cccc(C(=O)NCF)c1 | O=C(O)c1c[c]ccc1 + O=[C]NCF | 101.7 |
| ethynyl | C#CCNC(=O)c1cccc(C(=O)O)c1 | C#CCN[C]=O + O=C(O)c1c[c]ccc1 | 101.9 |
| acetoxy | CC(=O)OCNC(=O)c1cccc(C(=O)O)c1 | CC(=O)OCN[C]=O + O=C(O)c1c[c]ccc1 | 102.0 |
| acetyl | CC(=O)CNC(=O)c1cccc(C(=O)O)c1 | CC(=O)CN[C]=O + O=C(O)c1c[c]ccc1 | 102.2 |
| hydroxymethyl | O=C(O)c1cccc(C(=O)NCCO)c1 | O=C(O)c1c[c]ccc1 + O=[C]NCCO | 102.2 |
| methoxycarbonyl | COC(=O)CNC(=O)c1cccc(C(=O)O)c1 | COC(=O)CN[C]=O + O=C(O)c1c[c]ccc1 | 102.2 |
| formyl | O=CCNC(=O)c1cccc(C(=O)O)c1 | O=[C]NCC=O + O=C(O)c1c[c]ccc1 | 102.3 |
| chloro | O=C(O)c1cccc(C(=O)NCCl)c1 | O=C(O)c1c[c]ccc1 + O=[C]NCCl | 102.4 |
| trifluoromethyl | O=C(O)c1cccc(C(=O)NCC(F)(F)F)c1 | O=C(O)c1c[c]ccc1 + O=[C]NCC(F)(F)F | 102.6 |
| mercapto | O=C(O)c1cccc(C(=O)NCS)c1 | O=C(O)c1c[c]ccc1 + O=[C]NCS | 102.6 |
| carbamoyl | NC(=O)CNC(=O)c1cccc(C(=O)O)c1 | NC(=O)CN[C]=O + O=C(O)c1c[c]ccc1 | 102.6 |
| acetamido | CC(=O)NCNC(=O)c1cccc(C(=O)O)c1 | CC(=O)NCN[C]=O + O=C(O)c1c[c]ccc1 | 102.6 |
| cyano | N#CCNC(=O)c1cccc(C(=O)O)c1 | N#CCN[C]=O + O=C(O)c1c[c]ccc1 | 102.7 |
| bromo | O=C(O)c1cccc(C(=O)NCBr)c1 | O=C(O)c1c[c]ccc1 + O=[C]NCBr | 103.0 |
| hydroxy | O=C(O)c1cccc(C(=O)NCO)c1 | O=C(O)c1c[c]ccc1 + O=[C]NCO | 103.0 |
| methylsulfonyl | CS(=O)(=O)CNC(=O)c1cccc(C(=O)O)c1 | CS(=O)(=O)CN[C]=O + O=C(O)c1c[c]ccc1 | 103.3 |
| nitro | O=C(O)c1cccc(C(=O)NC[N+](=O)[O-])c1 | O=C(O)c1c[c]ccc1 + O=[C]NC[N+](=O)[O-] | 104.1 |

| substituent | molecule | product | bond dissociation enthalpy (kcal/mol) |
| --- | --- | --- | --- |
| cyano | CSC(N)C(=O)NCC#N | CSC([NH])C(=O)NCC#N + [H] | 99.0 |
| dimethylamino | CSC(N)C(=O)NCN(C)C | CSC([NH])C(=O)NCN(C)C + [H] | 99.3 |
| acetamido | CSC(N)C(=O)NCNC(C)=O | CSC([NH])C(=O)NCNC(C)=O + [H] | 99.3 |
| aminomethyl | CSC(N)C(=O)NCCN | CSC([NH])C(=O)NCCN + [H] | 99.6 |
| cyclopropyl | CSC(N)C(=O)NCC1CC1 | CSC([NH])C(=O)NCC1CC1 + [H] | 99.6 |
| trifluoromethyl | CSC(N)C(=O)NCC(F)(F)F | CSC([NH])C(=O)NCC(F)(F)F + [H] | 99.8 |
| benzyl | CSC(N)C(=O)NCCc1ccccc1 | CSC([NH])C(=O)NCCc1ccccc1 + [H] | 100.1 |
| methyl | CCNC(=O)C(N)SC | CCNC(=O)C([NH])SC + [H] | 100.2 |
| carboxy | CSC(N)C(=O)NCC(=O)O | CSC([NH])C(=O)NCC(=O)O + [H] | 100.6 |
| tert-butyl | CSC(N)C(=O)NCC(C)(C)C | CSC([NH])C(=O)NCC(C)(C)C + [H] | 100.6 |
| acetyl | CSC(N)C(=O)NCC(C)=O | CSC([NH])C(=O)NCC(C)=O + [H] | 100.7 |
| nitro | CSC(N)C(=O)NC[N+](=O)[O-] | CSC([NH])C(=O)NC[N+](=O)[O-] + [H] | 101.1 |
| carbamoyl | CSC(N)C(=O)NCC(N)=O | CSC([NH])C(=O)NCC(N)=O + [H] | 101.2 |
| hydroxy | CSC(N)C(=O)NCO | CSC([NH])C(=O)NCO + [H] | 101.2 |
| ethyl | CCCNC(=O)C(N)SC | CCCNC(=O)C([NH])SC + [H] | 101.3 |
| fluoro | CSC(N)C(=O)NCF | CSC([NH])C(=O)NCF + [H] | 101.3 |
| formyl | CSC(N)C(=O)NCC=O | CSC([NH])C(=O)NCC=O + [H] | 101.3 |
| isopropyl | CSC(N)C(=O)NCC(C)C | CSC([NH])C(=O)NCC(C)C + [H] | 101.4 |
| methylthio | CSCNC(=O)C(N)SC | CSCNC(=O)C([NH])SC + [H] | 101.4 |
| phenyl | CSC(N)C(=O)NCc1ccccc1 | CSC([NH])C(=O)NCc1ccccc1 + [H] | 101.5 |
| mercapto | CSC(N)C(=O)NCS | CSC([NH])C(=O)NCS + [H] | 101.5 |
| acetoxy | CSC(N)C(=O)NCOC(C)=O | CSC([NH])C(=O)NCOC(C)=O + [H] | 101.5 |
| bromo | CSC(N)C(=O)NCBr | CSC([NH])C(=O)NCBr + [H] | 101.7 |
| H | CNC(=O)C(N)SC | CNC(=O)C([NH])SC + [H] | 101.7 |
| methylsulfonyl | CSC(N)C(=O)NCS(C)(=O)=O | CSC([NH])C(=O)NCS(C)(=O)=O + [H] | 101.9 |
| methoxycarbonyl | COC(=O)CNC(=O)C(N)SC | COC(=O)CNC(=O)C([NH])SC + [H] | 101.9 |
| ethynyl | C#CCNC(=O)C(N)SC | C#CCNC(=O)C([NH])SC + [H] | 102.0 |
| amino | CSC(N)C(=O)NCN | CSC([NH])C(=O)NCN + [H] | 102.1 |
| hydroxymethyl | CSC(N)C(=O)NCCO | CSC([NH])C(=O)NCCO + [H] | 102.1 |
| vinyl | C=CCNC(=O)C(N)SC | C=CCNC(=O)C([NH])SC + [H] | 102.1 |
| chloro | CSC(N)C(=O)NCCl | CSC([NH])C(=O)NCCl + [H] | 103.2 |
| methoxy | COCNC(=O)C(N)SC | COCNC(=O)C([NH])SC + [H] | 103.3 |

**Deprotonation enthalpy**

| substituent | molecule | product | deprotonation enthalpy (kcal/mol) |
| --- | --- | --- | --- |
| cyano | N#CC(O)C(=O)OCC1CC1 | N#CC([O-])C(=O)OCC1CC1 | 348.9 |
| fluoro | O=C(OCC1CC1)C(O)F | O=C(OCC1CC1)C([O-])F | 349.7 |
| trifluoromethyl | O=C(OCC1CC1)C(O)C(F)(F)F | O=C(OCC1CC1)C([O-])C(F)(F)F | 353.1 |
| acetamido | CC(=O)NC(O)C(=O)OCC1CC1 | CC(=O)NC([O-])C(=O)OCC1CC1 | 354.2 |
| carbamoyl | NC(=O)C(O)C(=O)OCC1CC1 | NC(=O)C([O-])C(=O)OCC1CC1 | 355.1 |
| formyl | O=CC(O)C(=O)OCC1CC1 | O=CC([O-])C(=O)OCC1CC1 | 355.1 |
| hydroxy | O=C(OCC1CC1)C(O)O | O=C(OCC1CC1)C([O-])O | 356.5 |
| methoxy | COC(O)C(=O)OCC1CC1 | COC([O-])C(=O)OCC1CC1 | 356.8 |
| hydroxymethyl | O=C(OCC1CC1)C(O)CO | O=C(OCC1CC1)C([O-])CO | 358.4 |
| acetyl | CC(=O)C(O)C(=O)OCC1CC1 | CC(=O)C([O-])C(=O)OCC1CC1 | 359.9 |
| dimethylamino | CN(C)C(O)C(=O)OCC1CC1 | CN(C)C([O-])C(=O)OCC1CC1 | 362.0 |
| methoxycarbonyl | COC(=O)C(O)C(=O)OCC1CC1 | COC(=O)C([O-])C(=O)OCC1CC1 | 362.1 |
| ethynyl | C#CC(O)C(=O)OCC1CC1 | C#CC([O-])C(=O)OCC1CC1 | 362.9 |
| phenyl | O=C(OCC1CC1)C(O)c1ccccc1 | O=C(OCC1CC1)C([O-])c1ccccc1 | 363.2 |
| amino | NC(O)C(=O)OCC1CC1 | NC([O-])C(=O)OCC1CC1 | 363.3 |
| benzyl | O=C(OCC1CC1)C(O)Cc1ccccc1 | O=C(OCC1CC1)C([O-])Cc1ccccc1 | 363.4 |
| tert-butyl | CC(C)(C)C(O)C(=O)OCC1CC1 | CC(C)(C)C([O-])C(=O)OCC1CC1 | 364.6 |
| aminomethyl | NCC(O)C(=O)OCC1CC1 | NCC([O-])C(=O)OCC1CC1 | 365.9 |
| H | O=C(CO)OCC1CC1 | O=C(C[O-])OCC1CC1 | 367.0 |
| isopropyl | CC(C)C(O)C(=O)OCC1CC1 | CC(C)C([O-])C(=O)OCC1CC1 | 367.5 |
| vinyl | C=CC(O)C(=O)OCC1CC1 | C=CC([O-])C(=O)OCC1CC1 | 367.9 |
| cyclopropyl | O=C(OCC1CC1)C(O)C1CC1 | O=C(OCC1CC1)C([O-])C1CC1 | 367.9 |
| ethyl | CCC(O)C(=O)OCC1CC1 | CCC([O-])C(=O)OCC1CC1 | 369.8 |
| methyl | CC(O)C(=O)OCC1CC1 | CC([O-])C(=O)OCC1CC1 | 370.5 |